Proton affinities (calculated, gas phase, 298.15 K, ±0.6 kcal/mol):

CC(=O)C(N)C(=O)OCCO

ion formed	atom	proton affinity (kcal/mol)
CC(=O)C([NH3+])C(=O)OCCO	N	223.1
CC(=O)C(N)C(=O)OCC[OH2+]	O	210.1

CC(=O)OC(CN(C)C)c1ccc(N)cc1

ion formed	atom	proton affinity (kcal/mol)
CC(=O)OC(C[NH+](C)C)c1ccc(N)cc1	N	239.6
CC(=O)OC(CN(C)C)c1ccc([NH3+])cc1	N	212.4

O=Cc1ccc2ccc(S)cc2n1

ion formed	atom	proton affinity (kcal/mol)
O=Cc1ccc2ccc(S)cc2[nH+]1	N	224.2
[OH+]=Cc1ccc2ccc(S)cc2n1	O	204.5
O=Cc1ccc2ccc([SH2+])cc2n1	S	184.7